## Proton affinities, computed (isolated molecules, 298.15 K, machine-learned potential, ±0.4 kcal/mol)

### CS(=O)(=O)CC(=O)Br

ion formed: atom; proton affinity (kcal/mol)
- CS(=O)(=[OH+])CC(=O)Br: O; 188.6

### CS(=O)(=O)CC(=O)F

- CS(=O)(=[OH+])CC(=O)F: O; 185.7

### CS(=O)(=O)CC=O

- CS(=O)(=[OH+])CC=O: O; 191.7

### CS(=O)C(=O)CO

- CS(=[OH+])C(=O)CO: O; 209.9